Molecules relaxed and distorted: calculated positions (Å); atoms in the order of the SMILES, hydrogens last

**CC/C=N/OC(=O)Cc1ccc(N)cc1**

Relaxed:
| atom | x (Å) | y (Å) | z (Å) |
| --- | --- | --- | --- |
| C1 | 3.125 | 0.581 | -0.089 |
| C2 | 2.968 | 1.197 | -1.469 |
| C3 | 1.816 | 0.667 | -2.256 |
| N4 | 1.099 | -0.274 | -1.785 |
| O5 | 0.078 | -0.587 | -2.716 |
| C6 | -0.818 | -1.516 | -2.266 |
| O7 | -1.711 | -1.815 | -3.007 |
| C8 | -0.647 | -2.067 | -0.873 |
| C9 | -1.093 | -1.073 | 0.175 |
| C10 | -2.355 | -0.484 | 0.107 |
| C11 | -2.779 | 0.412 | 1.077 |
| C12 | -1.950 | 0.741 | 2.151 |
| N13 | -2.353 | 1.687 | 3.098 |
| C14 | -0.686 | 0.155 | 2.222 |
| C15 | -0.268 | -0.737 | 1.243 |
| H16 | 2.232 | 0.748 | 0.511 |
| H17 | 3.283 | -0.494 | -0.156 |
| H18 | 3.977 | 1.024 | 0.424 |
| H19 | 3.874 | 1.051 | -2.064 |
| H20 | 2.840 | 2.279 | -1.391 |
| H21 | 1.587 | 1.090 | -3.230 |
| H22 | -1.266 | -2.962 | -0.839 |
| H23 | 0.391 | -2.340 | -0.700 |
| H24 | -3.015 | -0.727 | -0.718 |
| H25 | -3.761 | 0.863 | 1.004 |
| H26 | -1.908 | 1.582 | 3.995 |
| H27 | -3.351 | 1.766 | 3.198 |
| H28 | -0.027 | 0.404 | 3.043 |
| H29 | 0.719 | -1.176 | 1.310 |

27.7 kJ/mol higher:
| atom | x (Å) | y (Å) | z (Å) |
| --- | --- | --- | --- |
| C1 | 3.125 | 0.581 | -0.089 |
| C2 | 2.968 | 1.197 | -1.469 |
| C3 | 1.816 | 0.667 | -2.256 |
| N4 | 1.099 | -0.274 | -1.785 |
| O5 | 0.078 | -0.587 | -2.716 |
| C6 | -0.818 | -1.516 | -2.266 |
| O7 | -1.711 | -1.815 | -3.007 |
| C8 | -0.647 | -2.067 | -0.873 |
| C9 | -1.093 | -1.073 | 0.175 |
| C10 | -2.355 | -0.484 | 0.107 |
| C11 | -2.858 | 0.448 | 1.071 |
| C12 | -1.950 | 0.741 | 2.151 |
| N13 | -2.353 | 1.687 | 3.098 |
| C14 | -0.686 | 0.155 | 2.222 |
| C15 | -0.268 | -0.737 | 1.243 |
| H16 | 2.232 | 0.748 | 0.511 |
| H17 | 3.283 | -0.494 | -0.156 |
| H18 | 3.977 | 1.024 | 0.424 |
| H19 | 3.874 | 1.051 | -2.064 |
| H20 | 2.840 | 2.279 | -1.391 |
| H21 | 1.587 | 1.090 | -3.230 |
| H22 | -1.266 | -2.962 | -0.839 |
| H23 | 0.391 | -2.340 | -0.700 |
| H24 | -3.015 | -0.727 | -0.718 |
| H25 | -3.761 | 0.863 | 1.004 |
| H26 | -1.908 | 1.582 | 3.995 |
| H27 | -3.351 | 1.766 | 3.198 |
| H28 | -0.027 | 0.404 | 3.043 |
| H29 | 0.719 | -1.176 | 1.310 |

**COC=C=CC(=O)O**

Relaxed:
| atom | x (Å) | y (Å) | z (Å) |
| --- | --- | --- | --- |
| C1 | -2.265 | -0.088 | -0.077 |
| O2 | -1.896 | -0.491 | 1.234 |
| C3 | -0.603 | -0.239 | 1.547 |
| C4 | 0.283 | 0.350 | 0.779 |
| C5 | 1.208 | 0.912 | 0.038 |
| C6 | 2.088 | 0.159 | -0.884 |
| O7 | 2.964 | 0.671 | -1.533 |
| O8 | 1.815 | -1.159 | -0.933 |
| H9 | -3.304 | -0.368 | -0.201 |
| H10 | -2.149 | 0.990 | -0.192 |
| H11 | -1.645 | -0.596 | -0.819 |
| H12 | -0.344 | -0.582 | 2.538 |
| H13 | 1.393 | 1.978 | 0.055 |
| H14 | 2.453 | -1.535 | -1.553 |

125.8 kJ/mol higher:
| atom | x (Å) | y (Å) | z (Å) |
| --- | --- | --- | --- |
| C1 | -2.265 | -0.088 | -0.077 |
| O2 | -1.896 | -0.491 | 1.234 |
| C3 | -0.654 | -0.170 | 1.349 |
| C4 | 0.283 | 0.350 | 0.779 |
| C5 | 1.208 | 0.912 | 0.038 |
| C6 | 2.088 | 0.159 | -0.884 |
| O7 | 2.964 | 0.671 | -1.533 |
| O8 | 1.815 | -1.159 | -0.933 |
| H9 | -3.304 | -0.368 | -0.201 |
| H10 | -2.149 | 0.990 | -0.192 |
| H11 | -1.645 | -0.596 | -0.819 |
| H12 | -0.344 | -0.582 | 2.538 |
| H13 | 1.393 | 1.978 | 0.055 |
| H14 | 2.453 | -1.535 | -1.553 |

**O=C[C@@H]1N[C@H]1C1CC1**

152.4 kJ/mol higher:
| atom | x (Å) | y (Å) | z (Å) |
| --- | --- | --- | --- |
| O1 | 2.549 | 0.105 | -2.206 |
| C2 | 2.487 | 0.400 | -0.937 |
| C3 | 1.338 | -0.103 | -0.099 |
| N4 | 0.542 | -1.084 | -0.612 |
| C5 | -0.002 | 0.375 | -0.512 |
| C6 | -1.067 | 0.706 | 0.386 |
| C7 | -2.290 | -0.222 | 0.377 |
| C8 | -1.373 | -0.236 | 1.439 |
| H9 | 3.379 | 0.925 | -0.574 |
| H10 | 1.660 | -0.114 | 0.965 |
| H11 | 0.744 | -1.318 | -1.653 |
| H12 | 0.092 | 0.873 | -1.482 |
| H13 | -1.009 | 1.740 | 0.511 |
| H14 | -3.202 | 0.322 | 0.600 |
| H15 | -2.233 | -1.042 | -0.305 |
| H16 | -0.720 | -1.068 | 1.655 |
| H17 | -1.582 | 0.089 | 2.356 |

Relaxed:
| atom | x (Å) | y (Å) | z (Å) |
| --- | --- | --- | --- |
| O1 | 2.621 | -0.002 | -2.173 |
| C2 | 2.593 | 0.286 | -0.997 |
| C3 | 1.472 | -0.092 | -0.109 |
| N4 | 0.530 | -1.097 | -0.609 |
| C5 | 0.101 | 0.290 | -0.584 |
| C6 | -0.970 | 0.654 | 0.382 |
| C7 | -2.247 | -0.141 | 0.381 |
| C8 | -1.282 | -0.263 | 1.527 |
| H9 | 3.408 | 0.867 | -0.538 |
| H10 | 1.660 | -0.107 | 0.956 |
| H11 | 0.827 | -1.330 | -1.554 |
| H12 | 0.082 | 0.803 | -1.540 |
| H13 | -1.061 | 1.715 | 0.568 |
| H14 | -3.173 | 0.388 | 0.541 |
| H15 | -2.295 | -0.977 | -0.302 |
| H16 | -0.715 | -1.180 | 1.582 |
| H17 | -1.551 | 0.187 | 2.470 |

**C=CC/C=C/N(C)Cc1ccc(F)cc1**

26.2 kJ/mol higher:
| atom | x (Å) | y (Å) | z (Å) |
| --- | --- | --- | --- |
| C1 | 1.067 | 2.991 | -0.615 |
| C2 | 0.147 | 3.361 | -1.505 |
| C3 | -1.164 | 2.660 | -1.752 |
| C4 | -1.489 | 1.590 | -0.757 |
| C5 | -1.479 | 0.290 | -1.078 |
| N6 | -1.822 | -0.783 | -0.263 |
| C7 | -2.141 | -0.468 | 1.111 |
| C8 | -0.995 | -1.973 | -0.431 |
| C9 | 0.351 | -1.882 | 0.250 |
| C10 | 0.594 | -2.569 | 1.437 |
| C11 | 1.808 | -2.449 | 2.106 |
| C12 | 2.774 | -1.623 | 1.566 |
| F13 | 4.068 | -1.483 | 2.266 |
| C14 | 2.573 | -0.921 | 0.390 |
| C15 | 1.355 | -1.058 | -0.263 |
| H16 | 0.921 | 2.125 | 0.017 |
| H17 | 1.986 | 3.548 | -0.504 |
| H18 | 0.335 | 4.234 | -2.123 |
| H19 | -1.147 | 2.234 | -2.760 |
| H20 | -1.955 | 3.415 | -1.767 |
| H21 | -1.712 | 1.906 | 0.254 |
| H22 | -1.214 | -0.008 | -2.088 |
| H23 | -2.970 | 0.237 | 1.136 |
| H24 | -1.295 | -0.031 | 1.655 |
| H25 | -2.445 | -1.382 | 1.620 |
| H26 | -0.867 | -2.135 | -1.502 |
| H27 | -1.545 | -2.827 | -0.031 |
| H28 | -0.175 | -3.210 | 1.847 |
| H29 | 2.007 | -2.979 | 3.026 |
| H30 | 3.357 | -0.288 | 0.003 |
| H31 | 1.186 | -0.512 | -1.181 |

Relaxed:
| atom | x (Å) | y (Å) | z (Å) |
| --- | --- | --- | --- |
| C1 | 1.067 | 2.991 | -0.615 |
| C2 | 0.147 | 3.361 | -1.505 |
| C3 | -1.164 | 2.660 | -1.752 |
| C4 | -1.489 | 1.590 | -0.757 |
| C5 | -1.479 | 0.290 | -1.078 |
| N6 | -1.822 | -0.783 | -0.263 |
| C7 | -2.141 | -0.468 | 1.111 |
| C8 | -0.995 | -1.973 | -0.431 |
| C9 | 0.351 | -1.882 | 0.250 |
| C10 | 0.594 | -2.569 | 1.437 |
| C11 | 1.808 | -2.449 | 2.106 |
| C12 | 2.774 | -1.623 | 1.566 |
| F13 | 3.951 | -1.496 | 2.202 |
| C14 | 2.573 | -0.921 | 0.390 |
| C15 | 1.355 | -1.058 | -0.263 |
| H16 | 0.921 | 2.125 | 0.017 |
| H17 | 1.986 | 3.548 | -0.504 |
| H18 | 0.335 | 4.234 | -2.123 |
| H19 | -1.147 | 2.234 | -2.760 |
| H20 | -1.955 | 3.415 | -1.767 |
| H21 | -1.712 | 1.906 | 0.254 |
| H22 | -1.214 | -0.008 | -2.088 |
| H23 | -2.970 | 0.237 | 1.136 |
| H24 | -1.295 | -0.031 | 1.655 |
| H25 | -2.445 | -1.382 | 1.620 |
| H26 | -0.867 | -2.135 | -1.502 |
| H27 | -1.545 | -2.827 | -0.031 |
| H28 | -0.175 | -3.210 | 1.847 |
| H29 | 2.007 | -2.979 | 3.026 |
| H30 | 3.357 | -0.288 | 0.003 |
| H31 | 1.186 | -0.512 | -1.181 |

**CC#C[C@@H](CO)CC(N)=O**

916.4 kJ/mol higher:
| atom | x (Å) | y (Å) | z (Å) |
| --- | --- | --- | --- |
| C1 | 0.127 | 2.474 | -2.602 |
| C2 | 0.233 | 1.249 | -1.757 |
| C3 | 0.260 | 0.157 | -1.090 |
| C4 | 0.459 | -1.074 | -0.388 |
| C5 | 1.738 | -0.857 | 0.768 |
| O6 | 1.793 | -1.898 | 1.790 |
| C7 | -0.900 | -1.679 | 0.469 |
| C8 | -1.122 | -0.791 | 1.434 |
| N9 | -1.962 | 0.460 | 1.366 |
| O10 | -0.876 | -0.895 | 2.745 |
| H11 | 1.128 | 2.780 | -2.899 |
| H12 | -0.558 | 2.324 | -3.483 |
| H13 | -0.301 | 3.453 | -1.990 |
| H14 | 0.770 | -1.819 | -0.995 |
| H15 | 2.515 | -0.817 | 0.229 |
| H16 | 1.387 | 0.065 | 1.301 |
| H17 | 1.137 | -1.829 | 2.197 |
| H18 | -0.736 | -2.385 | 0.826 |
| H19 | -1.641 | -1.380 | -0.447 |
| H20 | -2.183 | 0.726 | 0.263 |
| H21 | -1.883 | 1.065 | 1.936 |

Relaxed:
| atom | x (Å) | y (Å) | z (Å) |
| --- | --- | --- | --- |
| C1 | 0.123 | 2.465 | -2.482 |
| C2 | 0.247 | 1.228 | -1.715 |
| C3 | 0.369 | 0.196 | -1.099 |
| C4 | 0.523 | -1.027 | -0.309 |
| C5 | 1.645 | -0.845 | 0.728 |
| O6 | 1.732 | -1.940 | 1.608 |
| C7 | -0.803 | -1.442 | 0.361 |
| C8 | -1.122 | -0.556 | 1.542 |
| N9 | -1.896 | 0.526 | 1.283 |
| O10 | -0.694 | -0.798 | 2.661 |
| H11 | 1.077 | 2.732 | -2.931 |
| H12 | -0.608 | 2.354 | -3.280 |
| H13 | -0.191 | 3.288 | -1.843 |
| H14 | 0.808 | -1.843 | -0.976 |
| H15 | 2.598 | -0.763 | 0.207 |
| H16 | 1.479 | 0.088 | 1.273 |
| H17 | 1.029 | -1.818 | 2.261 |
| H18 | -0.697 | -2.455 | 0.741 |
| H19 | -1.605 | -1.422 | -0.375 |
| H20 | -2.027 | 0.820 | 0.332 |
| H21 | -1.986 | 1.212 | 2.011 |

**CC(=O)OC(=O)CC(N)=O**

125.1 kJ/mol higher:
| atom | x (Å) | y (Å) | z (Å) |
| --- | --- | --- | --- |
| C1 | -1.069 | 2.430 | 0.776 |
| C2 | 0.073 | 1.669 | 0.195 |
| O3 | 0.595 | 1.719 | -0.932 |
| O4 | 0.599 | 0.770 | 1.180 |
| C5 | 1.356 | -0.211 | 0.983 |
| O6 | 2.140 | -0.661 | 1.762 |
| C7 | 1.080 | -0.880 | -0.336 |
| C8 | -0.424 | -1.363 | -0.494 |
| N9 | -0.604 | -2.514 | -1.098 |
| O10 | -1.312 | -0.669 | -0.169 |
| H11 | -1.870 | 1.698 | 0.943 |
| H12 | -0.844 | 2.874 | 1.649 |
| H13 | -1.369 | 3.159 | 0.055 |
| H14 | 1.320 | -0.331 | -1.222 |
| H15 | 1.745 | -1.914 | -0.371 |
| H16 | 0.134 | -3.125 | -1.445 |
| H17 | -1.611 | -2.806 | -1.327 |

Relaxed:
| atom | x (Å) | y (Å) | z (Å) |
| --- | --- | --- | --- |
| C1 | -1.066 | 2.439 | 0.745 |
| C2 | 0.103 | 1.682 | 0.213 |
| O3 | 0.581 | 1.770 | -0.879 |
| O4 | 0.635 | 0.878 | 1.202 |
| C5 | 1.352 | -0.255 | 0.918 |
| O6 | 2.125 | -0.661 | 1.732 |
| C7 | 1.061 | -0.982 | -0.373 |
| C8 | -0.405 | -1.349 | -0.540 |
| N9 | -0.616 | -2.538 | -1.152 |
| O10 | -1.315 | -0.624 | -0.189 |
| H11 | -1.877 | 1.729 | 0.894 |
| H12 | -0.816 | 2.880 | 1.707 |
| H13 | -1.359 | 3.202 | 0.034 |
| H14 | 1.328 | -0.340 | -1.211 |
| H15 | 1.696 | -1.863 | -0.376 |
| H16 | 0.135 | -3.150 | -1.404 |
| H17 | -1.564 | -2.820 | -1.323 |

**CS(=O)(=O)C1=CCC[C@@H]1CO**

Relaxed:
| atom | x (Å) | y (Å) | z (Å) |
| --- | --- | --- | --- |
| C1 | -0.568 | -2.668 | 0.271 |
| S2 | 0.666 | -1.773 | -0.617 |
| O3 | 0.714 | -2.261 | -1.963 |
| O4 | 1.869 | -1.794 | 0.177 |
| C5 | 0.046 | -0.137 | -0.637 |
| C6 | -0.267 | 0.463 | -1.788 |
| C7 | -0.798 | 1.846 | -1.550 |
| C8 | -0.426 | 2.111 | -0.081 |
| C9 | -0.235 | 0.729 | 0.576 |
| C10 | 0.840 | 0.764 | 1.657 |
| O11 | 0.906 | -0.421 | 2.421 |
| H12 | -0.199 | -3.689 | 0.347 |
| H13 | -1.497 | -2.637 | -0.291 |
| H14 | -0.674 | -2.225 | 1.258 |
| H15 | -0.179 | -0.009 | -2.757 |
| H16 | -0.376 | 2.580 | -2.235 |
| H17 | -1.880 | 1.851 | -1.704 |
| H18 | -1.161 | 2.718 | 0.443 |
| H19 | 0.529 | 2.640 | -0.046 |
| H20 | -1.161 | 0.389 | 1.050 |
| H21 | 1.807 | 0.994 | 1.201 |
| H22 | 0.597 | 1.572 | 2.349 |
| H23 | 1.448 | -1.041 | 1.919 |

776.0 kJ/mol higher:
| atom | x (Å) | y (Å) | z (Å) |
| --- | --- | --- | --- |
| C1 | -0.618 | -2.723 | 0.283 |
| S2 | 0.550 | -1.842 | -0.468 |
| O3 | 0.778 | -2.396 | -2.019 |
| O4 | 2.067 | -1.744 | 0.091 |
| C5 | 0.057 | -0.164 | -0.696 |
| C6 | -0.303 | 0.227 | -1.934 |
| C7 | -0.876 | 2.046 | -1.535 |
| C8 | -0.468 | 2.113 | -0.085 |
| C9 | -0.213 | 0.747 | 0.472 |
| C10 | 0.880 | 0.728 | 1.740 |
| O11 | 0.795 | -0.389 | 2.498 |
| H12 | -0.349 | -3.819 | 0.328 |
| H13 | -1.549 | -2.805 | -0.112 |
| H14 | -0.722 | -2.193 | 1.290 |
| H15 | -0.038 | -0.087 | -2.757 |
| H16 | -0.256 | 2.721 | -2.302 |
| H17 | -1.769 | 2.038 | -1.525 |
| H18 | -1.264 | 2.889 | 0.351 |
| H19 | 0.366 | 2.590 | 0.019 |
| H20 | -1.268 | 0.624 | 0.813 |
| H21 | 1.804 | 1.033 | 1.201 |
| H22 | 0.652 | 1.649 | 2.357 |
| H23 | 1.292 | -1.157 | 1.864 |